**Bond lengths and angles (calculated, gas phase, atoms numbered as in the SMILES, hydrogens last)**

**CC#CCSSCc1ccc(Cl)cc1**

bond: length (Å)
C1-C2: 1.459
C2#C3: 1.206
C3-C4: 1.453
C4-S5: 1.835
S5-S6: 2.027
S6-C7: 1.833
C7-C8: 1.493
C8:C9: 1.393
C9:C10: 1.391
C10:C11: 1.387
C11-Cl12: 1.731
C11:C13: 1.391
C13:C14: 1.387
C14:C8: 1.396

angle: value (degrees)
C1-C2-C3: 179.0
C2-C3-C4: 177.6
C3-C4-S5: 107.6
C4-S5-S6: 102.6
S5-S6-C7: 103.2
S6-C7-C8: 112.7
C7-C8-C9: 120.3
C7-C8-C14: 120.7
C9-C8-C14: 118.8
C8-C9-C10: 120.9
C9-C10-C11: 119.1
C10-C11-Cl12: 119.5
C10-C11-C13: 121.1
Cl12-C11-C13: 119.4

**CC(=O)CCSSCBr**

bond: length (Å)
C1-C2: 1.504
C2=O3: 1.211
C2-C4: 1.517
C4-C5: 1.513
C5-S6: 1.820
S6-S7: 2.031
S7-C8: 1.787
C8-Br9: 1.954

angle: value (degrees)
C1-C2-O3: 122.3
C1-C2-C4: 116.2
O3-C2-C4: 121.5
C2-C4-C5: 112.9
C4-C5-S6: 112.7
C5-S6-S7: 103.3
S6-S7-C8: 103.4
S7-C8-Br9: 115.2

**CC(=O)CCSSCC(=O)O**

bond: length (Å)
C1-C2: 1.504
C2=O3: 1.212
C2-C4: 1.518
C4-C5: 1.517
C5-S6: 1.819
S6-S7: 2.027
S7-C8: 1.819
C8-C9: 1.501
C9=O10: 1.202
C9-O11: 1.346

angle: value (degrees)
C1-C2-O3: 122.2
C1-C2-C4: 116.2
O3-C2-C4: 121.5
C2-C4-C5: 113.4
C4-C5-S6: 113.9
C5-S6-S7: 104.2
S6-S7-C8: 103.6
S7-C8-C9: 112.2
C8-C9-O10: 124.5
C8-C9-O11: 112.3
O10-C9-O11: 123.2

**CC(=O)CCSSCCF**

bond: length (Å)
C1-C2: 1.503
C2=O3: 1.214
C2-C4: 1.517
C4-C5: 1.516
C5-S6: 1.822
S6-S7: 2.028
S7-C8: 1.819
C8-C9: 1.507
C9-F10: 1.389

angle: value (degrees)
C1-C2-O3: 122.1
C1-C2-C4: 116.2
O3-C2-C4: 121.6
C2-C4-C5: 113.3
C4-C5-S6: 113.9
C5-S6-S7: 104.1
S6-S7-C8: 102.5
S7-C8-C9: 109.8
C8-C9-F10: 110.2

**CC(=O)CCSSCCO**

bond: length (Å)
C1-C2: 1.500
C2=O3: 1.218
C2-C4: 1.516
C4-C5: 1.517
C5-S6: 1.822
S6-S7: 2.030
S7-C8: 1.818
C8-C9: 1.519
C9-O10: 1.411

angle: value (degrees)
C1-C2-O3: 122.3
C1-C2-C4: 116.6
O3-C2-C4: 120.9
C2-C4-C5: 113.3
C4-C5-S6: 114.0
C5-S6-S7: 103.6
S6-S7-C8: 102.3
S7-C8-C9: 110.4
C8-C9-O10: 113.2

**CC(=O)CCSSCCc1ccccc1**

bond: length (Å)
C1-C2: 1.502
C2=O3: 1.214
C2-C4: 1.519
C4-C5: 1.516
C5-S6: 1.823
S6-S7: 2.028
S7-C8: 1.819
C8-C9: 1.528
C9-C10: 1.507
C10:C11: 1.395
C11:C12: 1.389
C12:C13: 1.392
C13:C14: 1.390
C14:C15: 1.392
C15:C10: 1.394

angle: value (degrees)
C1-C2-O3: 122.3
C1-C2-C4: 116.4
O3-C2-C4: 121.2
C2-C4-C5: 113.1
C4-C5-S6: 113.9
C5-S6-S7: 104.3
S6-S7-C8: 103.0
S7-C8-C9: 109.5
C8-C9-C10: 113.5
C9-C10-C11: 120.5
C9-C10-C15: 120.8
C11-C10-C15: 118.7
C10-C11-C12: 120.7
C11-C12-C13: 120.2